Calculated geometry (isolated molecules, Å, at the energy minimum)

43
C13H22F2N2O4
C 1.0135 2.6039 -0.9837
C -1.0366 -1.7344 2.0196
H 0.5589 3.4370 -5.3669
H 2.9143 1.1766 0.4301
H -0.7277 -3.5466 1.1696
C 1.1468 1.0502 1.3583
H 0.6582 0.5244 -1.3100
C 1.8664 -2.7898 0.3702
C -2.2961 -1.4250 1.2091
C 0.2591 -1.1220 1.4982
O 0.1608 -1.6360 -0.8373
O 0.3105 3.0290 -2.0837
H -2.1052 -1.6162 0.1521
H -0.8270 2.2932 0.0428
O -0.0082 0.2503 1.2991
H -2.6011 -4.5426 1.8235
C 0.7281 -1.8220 0.2178
H -2.6670 -0.4102 1.3233
F -3.9796 -1.8804 2.8318
H -0.0761 3.8837 0.3339
H 1.6736 -3.4677 1.2030
H -2.5962 -3.6835 3.3662
H -1.1774 -1.3637 3.0379
C 1.4955 1.1640 -1.0346
H 0.9591 1.7550 -3.5825
C 0.9388 2.8220 -3.3512
H 1.0385 -1.2425 2.2587
H -4.0278 -2.7660 1.0433
C -3.2784 -2.4432 1.7623
O 0.7329 2.3767 1.4104
H 1.6857 0.8715 2.2916
F 2.1506 3.4046 -0.8219
N -0.9910 -3.2012 2.0871
H 0.1115 4.6347 -4.1435
C 0.1271 3.5724 -4.3766
C -2.3964 -3.5868 2.2997
H 2.0120 -3.3457 -0.5510
H 2.2820 1.0521 -1.7777
H 1.9637 3.1936 -3.3131
C 0.1118 2.8208 0.2143
H -0.8970 3.2050 -4.3909
N 2.0221 0.7291 0.2604
H 2.7672 -2.2244 0.6101
SMILES: CCO[C@]1(F)CN[C@H](O[C@H](C(C)=O)[C@H]2C[C@H](F)CN2)OC1

43
C13H22F2N2O4
H -0.5518 2.6262 3.2657
C -2.1410 1.1358 2.9742
H 3.4881 1.4667 1.9036
H -0.6215 -2.9247 -1.8799
H 1.3947 0.7316 -2.7033
H 1.1406 -1.0067 -7.0050
H -0.5159 -1.2683 -6.4449
H -0.5362 2.0423 0.8982
H 1.9298 -1.0043 -4.6292
H 2.5809 0.3694 0.8226
F 1.6129 -1.7871 -2.3223
C 0.5331 -1.4403 -6.2124
O -0.0844 0.0489 1.2464
O 0.7206 0.4380 -0.8275
F -2.5494 0.8492 5.2929
H -3.0331 -0.6022 3.9906
C 0.5274 0.2903 -2.2197
C -0.0031 1.4192 1.6222
H 2.3529 0.2475 2.5641
C 2.5507 0.9416 1.7480
C -2.2546 0.1470 4.1185
C -0.8492 -0.4076 4.2367
C -0.6584 -1.8511 -1.7129
O 1.5990 3.1351 1.7338
H 0.7103 -2.5130 -6.1824
C -0.3429 -0.1552 -0.0894
H -2.3839 0.6297 2.0399
H 0.0999 1.2673 4.8523
H -0.3779 0.8149 -2.5482
C -0.6575 1.5778 2.9918
H 0.3849 -2.0005 0.0379
C 1.4333 1.9354 1.6855
H -0.6934 -1.1576 3.4609
H -0.6568 -0.8502 5.2111
H -1.2794 0.3319 -0.4075
N -0.4636 -1.5598 -0.3002
H -1.6406 -1.4908 -2.0215
N 0.0310 0.7388 3.9932
C 0.8880 -0.8134 -4.8880
H 0.7244 0.2664 -4.9176
C 0.3845 -1.1816 -2.5901
O 0.0359 -1.4032 -3.8994
H -2.8286 1.9667 3.1113
SMILES: CCO[C@]1(F)CN[C@@H](O[C@H](C(C)=O)[C@H]2C[C@H](F)CN2)OC1

21
C11H9F
H -2.8277 -0.6233 2.1775
H 3.2642 0.9567 -1.2545
F -1.9755 -0.0142 -2.5338
C 1.9626 0.8090 0.4252
C 0.6822 0.4285 0.9005
H 1.6064 0.0215 -2.8427
C -0.2690 -0.1069 -0.0063
C -0.8671 -0.8417 -2.3607
C 1.3420 0.1324 -1.7993
H -2.2898 -0.8588 -0.1965
C -1.8505 -0.3351 1.8167
H -0.3924 -0.9586 -3.3331
C -0.9022 0.1935 2.7174
H 1.0692 0.9799 2.9480
C -1.5450 -0.4781 0.4870
H 2.6773 1.2176 1.1274
C 0.3360 0.5690 2.2664
H -1.1570 0.3037 3.7619
C 0.0929 -0.2514 -1.3787
H -1.2442 -1.8085 -2.0265
C 2.2876 0.6645 -0.8960
SMILES: FCc1cccc2ccccc12 (1-fluoromethylnaphthalene)

29
C11H13NO4
C 2.5545 1.6706 0.0135
C 3.5040 1.5476 2.6267
C -1.1881 -2.0491 -1.5281
H -5.5997 -2.5624 -1.1806
C -3.4908 -2.3479 -1.2393
H -0.5412 -1.7124 -2.3283
H 3.8702 1.5023 3.6425
C 2.1418 1.6796 2.3846
C 1.6571 1.7402 1.0790
H 1.4480 1.7373 3.2135
N -0.9040 -1.3002 -0.3590
H -1.0651 -3.1076 -1.3238
H -4.9040 -2.5107 -2.8220
O -3.2615 -2.9185 -0.2008
O -0.4387 0.5522 0.7665
H -1.3085 -1.5980 0.5112
H 5.4538 1.3770 1.7457
O -0.0379 0.4979 -1.4661
H -0.3142 2.3468 1.6620
C -0.4265 -0.0259 -0.4490
H 2.1758 1.7068 -0.9986
C 4.3939 1.4774 1.5600
O -2.5257 -1.8376 -2.0254
H -5.0244 -1.0309 -1.8841
H 4.6075 1.4886 -0.5758
C 0.1823 1.8542 0.8306
H -0.0251 2.3855 -0.0943
C -4.8511 -2.1030 -1.8152
C 3.9176 1.5402 0.2546
SMILES: CC(=O)OCNC(=O)OCc1ccccc1